Calculated bond lengths and angles (gas phase, atoms numbered as in the SMILES, hydrogens last)

**CSC[C@@H](OC(C)=O)[C@@H]1CO1**

bond: length (Å)
C1-S2: 1.802
S2-C3: 1.806
C3-C4: 1.517
C4-O5: 1.440
O5-C6: 1.350
C6-C7: 1.499
C6=O8: 1.203
C4-C9: 1.503
C9-C10: 1.459
C10-O11: 1.435
O11-C9: 1.427

angle: value (degrees)
C1-S2-C3: 101.1
S2-C3-C4: 116.4
C3-C4-O5: 108.0
C3-C4-C9: 112.5
O5-C4-C9: 109.5
C4-O5-C6: 116.4
O5-C6-C7: 110.5
O5-C6-O8: 124.0
C7-C6-O8: 125.5
C4-C9-C10: 120.5
C4-C9-O11: 113.5
C10-C9-O11: 59.6
C9-C10-O11: 59.1
C10-O11-C9: 61.3

**CSC[C@@H](OC(C)=O)[C@H]1CO1**

bond: length (Å)
C1-S2: 1.801
S2-C3: 1.800
C3-C4: 1.522
C4-O5: 1.432
O5-C6: 1.351
C6-C7: 1.497
C6=O8: 1.203
C4-C9: 1.498
C9-C10: 1.461
C10-O11: 1.429
O11-C9: 1.424

angle: value (degrees)
C1-S2-C3: 100.0
S2-C3-C4: 115.1
C3-C4-O5: 109.1
C3-C4-C9: 110.7
O5-C4-C9: 107.1
C4-O5-C6: 116.9
O5-C6-C7: 110.3
O5-C6-O8: 124.1
C7-C6-O8: 125.5
C4-C9-C10: 120.3
C4-C9-O11: 116.1
C10-C9-O11: 59.3
C9-C10-O11: 59.0
C10-O11-C9: 61.6

**CSC[C@@H](OC(C)=O)c1ccco1**

bond: length (Å)
C1-S2: 1.801
S2-C3: 1.800
C3-C4: 1.524
C4-O5: 1.439
O5-C6: 1.350
C6-C7: 1.497
C6=O8: 1.204
C4-C9: 1.482
C9:C10: 1.357
C10:C11: 1.432
C11:C12: 1.355
C12:O13: 1.359
O13:C9: 1.363

angle: value (degrees)
C1-S2-C3: 100.2
S2-C3-C4: 114.6
C3-C4-O5: 108.3
C3-C4-C9: 112.0
O5-C4-C9: 108.8
C4-O5-C6: 116.5
O5-C6-C7: 110.4
O5-C6-O8: 124.2
C7-C6-O8: 125.4
C4-C9-C10: 132.5
C4-C9-O13: 117.3
C10-C9-O13: 110.2
C9-C10-C11: 106.3
C10-C11-C12: 105.9